Computed positions (Å), relaxed molecules. Atoms in the order of the SMILES, hydrogens last

atom  x (Å)   y (Å)   z (Å)
C1    0.448   -1.181  2.862
C2    0.387   0.066   2.023
O3    -0.280  1.027   2.346
C4    1.199   0.055   0.747
C5    0.808   1.142   -0.235
C6    1.515   0.984   -1.602
C7    0.262   0.254   -2.135
C8    -0.538  0.882   -0.976
C9    -1.620  0.093   -0.311
C10   -2.350  -0.961  -1.013
O11   -1.341  -1.297  -0.057
H12   1.480   -1.508  2.993
H13   -0.082  -1.971  2.330
H14   -0.020  -1.008  3.827
H15   1.127   -0.937  0.297
H16   2.248   0.185   1.039
H17   0.888   2.114   0.246
H18   1.657   1.946   -2.092
H19   2.456   0.437   -1.610
H20   0.345   -0.826  -2.010
H21   -0.062  0.476   -3.149
H22   -0.961  1.840   -1.286
H23   -2.116  0.580   0.521
H24   -2.090  -1.187  -2.041
H25   -3.361  -1.205  -0.713

Bonds of each atom but hydrogen, with their lengths:
C1: C2 1.504, H12 1.090, H13 1.090, H14 1.086
C2: C1 1.504, O3 1.214, C4 1.512
O3: C2 1.214
C4: C2 1.512, C5 1.516, H15 1.092, H16 1.097
C5: C4 1.516, C6 1.547, C8 1.558, H17 1.087
C6: C5 1.547, C7 1.545, H18 1.089, H19 1.088
C7: C6 1.545, C8 1.542, H20 1.090, H21 1.087
C8: C5 1.558, C7 1.542, C9 1.495, H22 1.092
C9: C8 1.495, C10 1.462, O11 1.440, H23 1.084
C10: C9 1.462, O11 1.430, H24 1.084, H25 1.082
O11: C9 1.440, C10 1.430

Double bond: C2=O3

SMILES: CC(=O)C[C@H]1CC[C@H]1[C@H]1CO1

atom  x (Å)   y (Å)   z (Å)
O1    -3.246  0.326   0.533
O2    -3.036  -1.053  0.150
C3    -3.041  -1.090  -1.258
C4    -1.821  -0.552  -1.943
C5    -0.738  0.032   -1.440
O6    -0.589  0.345   -0.110
C7    0.691   0.357   0.395
C8    0.928   1.208   1.468
C9    2.192   1.243   2.038
C10   3.215   0.442   1.538
C11   2.960   -0.407  0.469
C12   1.694   -0.462  -0.107
H13   -2.323  0.607   0.627
H14   -3.140  -2.154  -1.489
H15   -3.932  -0.581  -1.634
H16   -1.826  -0.648  -3.023
H17   0.078   0.362   -2.070
H18   0.124   1.827   1.839
H19   2.379   1.904   2.873
H20   4.200   0.478   1.981
H21   3.745   -1.041  0.083
H22   1.486   -1.144  -0.919

Bonds of each atom but hydrogen, with their lengths:
O1: O2 1.447, H13 0.969
O2: O1 1.447, C3 1.408
C3: O2 1.408, C4 1.499, H14 1.093, H15 1.093
C4: C3 1.499, C5 1.329, H16 1.084
C5: C4 1.329, O6 1.374, H17 1.082
O6: C5 1.374, C7 1.376
C7: O6 1.376, C8 1.390, C12 1.389
C8: C7 1.390, C9 1.387, H18 1.080
C9: C8 1.387, C10 1.392, H19 1.081
C10: C9 1.392, C11 1.389, H20 1.081
C11: C10 1.389, C12 1.392, H21 1.080
C12: C7 1.389, C11 1.392, H22 1.081

Double bond: C4=C5
Aromatic bonds: C7:C8, C7:C12, C8:C9, C9:C10, C10:C11, C11:C12

SMILES: OOC/C=C\Oc1ccccc1

atom  x (Å)   y (Å)   z (Å)
O1    -2.447  1.366   0.316
C2    -1.641  0.695   0.922
C3    -1.744  -0.814  1.000
C4    -2.286  -1.437  -0.278
C5    -1.352  -1.241  -1.463
O6    -0.078  -1.834  -1.245
C7    -0.436  1.329   1.596
C8    0.774   1.043   0.739
C9    0.872   1.616   -0.531
C10   1.940   1.307   -1.365
C11   2.925   0.420   -0.941
C12   2.837   -0.153  0.323
C13   1.767   0.157   1.157
H14   -2.406  -1.033  1.843
H15   -0.770  -1.238  1.248
H16   -2.434  -2.505  -0.119
H17   -3.254  -0.993  -0.519
H18   -1.246  -0.178  -1.690
H19   -1.777  -1.726  -2.341
H20   0.521   -1.163  -0.908
H21   -0.614  2.398   1.682
H22   -0.296  0.901   2.588
H23   0.099   2.296   -0.866
H24   2.000   1.753   -2.348
H25   3.749   0.171   -1.593
H26   3.597   -0.844  0.659
H27   1.699   -0.295  2.137

Bonds of each atom but hydrogen, with their lengths:
O1: C2 1.211
C2: O1 1.211, C3 1.515, C7 1.519
C3: C2 1.515, C4 1.522, H14 1.094, H15 1.091
C4: C3 1.522, C5 1.522, H16 1.090, H17 1.092
C5: C4 1.522, O6 1.422, H18 1.092, H19 1.089
O6: C5 1.422, H20 0.961
C7: C2 1.519, C8 1.510, H21 1.087, H22 1.089
C8: C7 1.510, C9 1.397, C13 1.395
C9: C8 1.397, C10 1.390, H23 1.083
C10: C9 1.390, C11 1.392, H24 1.081
C11: C10 1.392, C12 1.391, H25 1.080
C12: C11 1.391, C13 1.392, H26 1.081
C13: C8 1.395, C12 1.392, H27 1.081

Double bond: O1=C2
Aromatic bonds: C8:C9, C8:C13, C9:C10, C10:C11, C11:C12, C12:C13

SMILES: O=C(CCCO)Cc1ccccc1

atom  x (Å)   y (Å)   z (Å)
C1    1.306   -0.875  1.257
C2    0.125   -0.219  0.552
C3    -0.632  -1.233  -0.296
N4    -1.851  -0.650  -0.856
C5    0.607   0.922   -0.299
C6    -0.140  2.173   -0.428
O7    1.026   2.097   0.398
H8    1.852   -0.142  1.848
H9    0.970   -1.671  1.920
H10   1.996   -1.308  0.532
H11   -0.566  0.190   1.293
H12   -0.924  -2.068  0.341
H13   0.051   -1.634  -1.056
H14   -1.617  0.065   -1.533
H15   -2.379  -1.354  -1.352
H16   1.275   0.645   -1.113
H17   -1.073  2.278   0.110
H18   -0.026  2.783   -1.317

Bonds of each atom but hydrogen, with their lengths:
C1: C2 1.524, H8 1.088, H9 1.089, H10 1.091
C2: C1 1.524, C3 1.523, C5 1.503, H11 1.093
C3: C2 1.523, N4 1.463, H12 1.090, H13 1.098
N4: C3 1.463, H14 1.012, H15 1.010
C5: C2 1.503, C6 1.463, O7 1.429, H16 1.089
C6: C5 1.463, O7 1.431, H17 1.082, H18 1.084
O7: C5 1.429, C6 1.431

SMILES: C[C@H](CN)[C@H]1CO1